Bond dissociation enthalpy by substituent (calculated, gas phase, 298.15 K, machine-learned potential, ±0.5 kcal/mol)

{"substituent": "ethyl", "molecule": "CCc1nc2ccc(OC(C)=O)cc2[nH]1", "product": "CCc1nc2[c]cc(OC(C)=O)cc2[nH]1 + [H]", "bond_dissociation_enthalpy_kcal_per_mol": 114.6}
{"substituent": "isopropyl", "molecule": "CC(=O)Oc1ccc2nc(C(C)C)[nH]c2c1", "product": "CC(=O)Oc1c[c]c2nc(C(C)C)[nH]c2c1 + [H]", "bond_dissociation_enthalpy_kcal_per_mol": 114.7}
{"substituent": "hydroxymethyl", "molecule": "CC(=O)Oc1ccc2nc(CO)[nH]c2c1", "product": "CC(=O)Oc1c[c]c2nc(CO)[nH]c2c1 + [H]", "bond_dissociation_enthalpy_kcal_per_mol": 114.8}
{"substituent": "vinyl", "molecule": "C=Cc1nc2ccc(OC(C)=O)cc2[nH]1", "product": "C=Cc1nc2[c]cc(OC(C)=O)cc2[nH]1 + [H]", "bond_dissociation_enthalpy_kcal_per_mol": 114.9}
{"substituent": "mercapto", "molecule": "CC(=O)Oc1ccc2nc(S)[nH]c2c1", "product": "CC(=O)Oc1c[c]c2nc(S)[nH]c2c1 + [H]", "bond_dissociation_enthalpy_kcal_per_mol": 114.9}
{"substituent": "formyl", "molecule": "CC(=O)Oc1ccc2nc(C=O)[nH]c2c1", "product": "CC(=O)Oc1c[c]c2nc(C=O)[nH]c2c1 + [H]", "bond_dissociation_enthalpy_kcal_per_mol": 115.1}
{"substituent": "carboxy", "molecule": "CC(=O)Oc1ccc2nc(C(=O)O)[nH]c2c1", "product": "CC(=O)Oc1c[c]c2nc(C(=O)O)[nH]c2c1 + [H]", "bond_dissociation_enthalpy_kcal_per_mol": 115.2}
{"substituent": "nitro", "molecule": "CC(=O)Oc1ccc2nc([N+](=O)[O-])[nH]c2c1", "product": "CC(=O)Oc1c[c]c2nc([N+](=O)[O-])[nH]c2c1 + [H]", "bond_dissociation_enthalpy_kcal_per_mol": 115.6}

{"substituent": "methoxy", "molecule": "COc1ccc(O)[nH]1", "product": "COc1c[c]c(O)[nH]1 + [H]", "bond_dissociation_enthalpy_kcal_per_mol": 119.6}
{"substituent": "aminomethyl", "molecule": "NCc1ccc(O)[nH]1", "product": "NCc1c[c]c(O)[nH]1 + [H]", "bond_dissociation_enthalpy_kcal_per_mol": 120.0}
{"substituent": "allyl", "molecule": "C=CCc1ccc(O)[nH]1", "product": "C=CCc1c[c]c(O)[nH]1 + [H]", "bond_dissociation_enthalpy_kcal_per_mol": 120.0}
{"substituent": "ethyl", "molecule": "CCc1ccc(O)[nH]1", "product": "CCc1c[c]c(O)[nH]1 + [H]", "bond_dissociation_enthalpy_kcal_per_mol": 120.1}
{"substituent": "methylthio", "molecule": "CSc1ccc(O)[nH]1", "product": "CSc1c[c]c(O)[nH]1 + [H]", "bond_dissociation_enthalpy_kcal_per_mol": 120.1}
{"substituent": "H", "molecule": "Oc1ccc[nH]1", "product": "Oc1[c]cc[nH]1 + [H]", "bond_dissociation_enthalpy_kcal_per_mol": 120.1}
{"substituent": "methoxycarbonyl", "molecule": "COC(=O)c1ccc(O)[nH]1", "product": "COC(=O)c1c[c]c(O)[nH]1 + [H]", "bond_dissociation_enthalpy_kcal_per_mol": 120.3}
{"substituent": "cyano", "molecule": "N#Cc1ccc(O)[nH]1", "product": "N#Cc1c[c]c(O)[nH]1 + [H]", "bond_dissociation_enthalpy_kcal_per_mol": 120.9}